# Interaction energies, calculated (gas phase, molecules kept rigid in the shapes that they have in contact, zero with the same shapes far apart, machine-learned potential, ±0.1 kcal/mol)

## CP(C)N1CC1 and C, C···C

distance (Å)	energy (kcal/mol)
3.29	-0.6
3.49	-1.6
3.69	-1.8
3.89	-1.7
4.09	-1.4
4.39	-1.1
4.69	-0.7
5.19	-0.4
5.69	-0.2
6.69	-0.1
7.69	0.0
9.69	0.0

## O=CCO and Oc1ccccc1, O···H

distance (Å)	energy (kcal/mol)
1.49	-2.6
1.69	-7.5
1.89	-8.6
2.09	-8.0
2.29	-7.0
2.59	-5.3
2.89	-3.9
3.39	-2.3
3.89	-1.5
4.89	-0.6
5.89	-0.3
7.89	-0.1

## CN and N#N, C···N

distance (Å)	energy (kcal/mol)
3.04	-0.3
3.24	-0.9
3.44	-1.0
3.64	-0.9
3.84	-0.8
4.14	-0.6
4.44	-0.4
4.94	-0.3
5.44	-0.2
6.44	-0.1
7.44	0.0
9.44	0.0

## C=CC=O and CC(C)(C)C, C···C

distance (Å)	energy (kcal/mol)
3.39	-1.1
3.59	-2.0
3.79	-2.2
3.99	-2.1
4.19	-1.8
4.49	-1.4
4.79	-1.1
5.29	-0.6
5.79	-0.4
6.79	-0.2
7.79	-0.1
9.79	0.0